# Bond dissociation enthalpies (calculated, isolated molecules, 298.15 K, ±2 kJ/mol)

## C=Cc1ncc(Cc2ccccc2)cn1

bond: radicals formed | bond dissociation enthalpy (kJ/mol)
C-C: [CH]=C + [c]1ncc(Cc2ccccc2)cn1 | 481.9
C-H: C=Cc1ncc(Cc2cc[c]cc2)cn1 + [H] | 473.0
C-H: C=Cc1ncc(Cc2c[c]ccc2)cn1 + [H] | 471.5
C-H: C=Cc1ncc(Cc2[c]cccc2)cn1 + [H] | 471.4
C-H: [CH]=Cc1ncc(Cc2ccccc2)cn1 + [H] | 470.3
C-H: C=[C]c1ncc(Cc2ccccc2)cn1 + [H] | 470.1
C-H: C=Cc1n[c]c(Cc2ccccc2)cn1 + [H] | 443.0
C-C: C=Cc1nc[c]cn1 + [CH2]c1ccccc1 | 388.4
C-C: [CH2]c1cnc(C=C)nc1 + [c]1ccccc1 | 375.6
C-H: C=Cc1ncc([CH]c2ccccc2)cn1 + [H] | 344.4

## CC(=O)CC1CCC(C2CCC2)C1

C-H: CC(=O)CC1CCC(C2[CH]CC2)C1 + [H] | 419.9
C-H: CC(=O)CC1CCC(C2C[CH]C2)C1 + [H] | 418.3
C-H: CC(=O)CC1CCC([C]2CCC2)C1 + [H] | 411.5
C-H: CC(=O)CC1[CH]C(C2CCC2)CC1 + [H] | 406.2
C-H: CC(=O)CC1[CH]CC(C2CCC2)C1 + [H] | 404.2
C-H: CC(=O)CC1C[CH]C(C2CCC2)C1 + [H] | 403.5
C-H: [CH2]C(=O)CC1CCC(C2CCC2)C1 + [H] | 403.4
C-H: CC(=O)C[C]1CCC(C2CCC2)C1 + [H] | 399.9
C-H: CC(=O)CC1CC[C](C2CCC2)C1 + [H] | 395.2
C-H: CC(=O)[CH]C1CCC(C2CCC2)C1 + [H] | 383.0
C-C: CC(=O)CC1C[CH]CC1 + [CH]1CCC1 | 364.7
C-C: [CH3] + O=[C]CC1CCC(C2CCC2)C1 | 353.0
C-C: C[C]=O + [CH2]C1CCC(C2CCC2)C1 | 350.8
C-C: [CH2]C(C)=O + [CH]1CCC(C2CCC2)C1 | 338.0

## CS(=O)(=O)C1CCOC1=O

C-H: [CH2]S(=O)(=O)C1CCOC1=O + [H] | 437.9
C-H: CS(=O)(=O)C1C[CH]OC1=O + [H] | 413.8
C-H: CS(=O)(=O)C1[CH]COC1=O + [H] | 412.6
C-H: CS(=O)(=O)[C]1CCOC1=O + [H] | 407.4
C-S: [CH3] + O=C1OCCC1[S](=O)=O | 313.6
C-S: C[S](=O)=O + O=C1[CH]CCO1 | 276.0

## CN(CF)C(=O)CBr

C-F: [CH2]N(C)C(=O)CBr + [F] | 454.8
C-H: CN([CH]F)C(=O)CBr + [H] | 415.7
C-N: C[N]C(=O)CBr + [CH2]F | 399.2
C-H: CN(CF)C(=O)[CH]Br + [H] | 399.1
C-H: [CH2]N(CF)C(=O)CBr + [H] | 399.0
C-N: [CH3] + O=C(CBr)[N]CF | 385.6
C-N: C[N]CF + O=[C]CBr | 381.7
C-C: CN([C]=O)CF + [CH2]Br | 348.8
C-Br: [CH2]C(=O)N(C)CF + [Br] | 271.4

## N#Cc1ccc[nH]1

C-C: [C]#N + [c]1ccc[nH]1 | 592.1
C-H: N#Cc1[c]cc[nH]1 + [H] | 504.5
C-H: N#Cc1cc[c][nH]1 + [H] | 503.3
C-H: N#Cc1c[c]c[nH]1 + [H] | 502.7
N-H: N#CC1=CC=C[N]1 + [H] | 404.3

## COC1(C=O)CCCC1

C-H: COC1(C=O)C[CH]CC1 + [H] | 405.5
C-H: COC1(C=O)[CH]CCC1 + [H] | 404.4
C-H: [CH2]OC1(C=O)CCCC1 + [H] | 399.4
C-H: COC1([C]=O)CCCC1 + [H] | 370.5
C-O: [CH3] + [O]C1(C=O)CCCC1 | 339.5
C-C: CO[C]1CCCC1 + [CH]=O | 326.3
C-O: C[O] + O=C[C]1CCCC1 | 305.3

## FC(Cc1ccccc1)Cc1ccccc1

C-F: [F] + [CH](Cc1ccccc1)Cc1ccccc1 | 481.0
C-H: FC(Cc1cc[c]cc1)Cc1ccccc1 + [H] | 471.9
C-H: FC(Cc1c[c]ccc1)Cc1ccccc1 + [H] | 470.4
C-H: FC(Cc1[c]cccc1)Cc1ccccc1 + [H] | 468.8
C-C: [CH2]C(F)Cc1ccccc1 + [c]1ccccc1 | 436.6
C-H: F[C](Cc1ccccc1)Cc1ccccc1 + [H] | 409.5
C-H: FC([CH]c1ccccc1)Cc1ccccc1 + [H] | 379.0
C-C: F[CH]Cc1ccccc1 + [CH2]c1ccccc1 | 336.9

## CSCC(N)C#N

C-C: CSC[CH]N + [C]#N | 460.4
N-H: CSCC([NH])C#N + [H] | 436.2
C-H: [CH2]SCC(N)C#N + [H] | 397.6
C-H: CS[CH]C(N)C#N + [H] | 395.9
C-H: CSC[C](N)C#N + [H] | 339.0
C-N: CSC[CH]C#N + [NH2] | 324.6
C-S: C[S] + [CH2]C(N)C#N | 313.2
C-S: [CH3] + N#CC(N)C[S] | 311.1
C-C: [CH2]SC + N#C[CH]N | 280.1